**Computed bond lengths and angles (gas phase, atoms numbered as in the SMILES, hydrogens last)**

**O=C(NC1CCCCCC1)c1ccnnn1**

| bond | length (Å) |
| --- | --- |
| O1=C2 | 1.222 |
| C2-N3 | 1.340 |
| N3-C4 | 1.457 |
| C4-C5 | 1.527 |
| C5-C6 | 1.529 |
| C6-C7 | 1.529 |
| C7-C8 | 1.525 |
| C8-C9 | 1.528 |
| C9-C10 | 1.529 |
| C2-C11 | 1.508 |
| C11:C12 | 1.382 |
| C12:C13 | 1.379 |
| C13:N14 | 1.339 |
| N14:N15 | 1.319 |
| N15:N16 | 1.323 |
| C10-C4 | 1.531 |
| N16:C11 | 1.334 |

| angle | value (degrees) |
| --- | --- |
| O1-C2-N3 | 125.5 |
| O1-C2-C11 | 120.0 |
| N3-C2-C11 | 114.5 |
| C2-N3-C4 | 122.3 |
| N3-C4-C5 | 107.5 |
| N3-C4-C10 | 110.9 |
| C5-C4-C10 | 115.3 |
| C4-C5-C6 | 115.3 |
| C5-C6-C7 | 113.0 |
| C6-C7-C8 | 116.0 |
| C7-C8-C9 | 115.8 |
| C8-C9-C10 | 112.9 |
| C9-C10-C4 | 115.5 |
| C2-C11-C12 | 120.2 |

**CS(=O)(=O)c1cccnc1[N+](=O)[O-]**

| bond | length (Å) |
| --- | --- |
| C1-S2 | 1.761 |
| S2=O3 | 1.432 |
| S2=O4 | 1.428 |
| S2-C5 | 1.782 |
| C5:C6 | 1.390 |
| C6:C7 | 1.388 |
| C7:C8 | 1.387 |
| C8:N9 | 1.337 |
| N9:C10 | 1.313 |
| C10-N11 | 1.478 |
| N11=O12 | 1.210 |
| N11-O13 | 1.225 |
| C10:C5 | 1.392 |

| angle | value (degrees) |
| --- | --- |
| C1-S2-O3 | 107.8 |
| C1-S2-O4 | 109.3 |
| C1-S2-C5 | 104.5 |
| O3-S2-O4 | 120.9 |
| O3-S2-C5 | 105.7 |
| O4-S2-C5 | 107.3 |
| S2-C5-C6 | 118.3 |
| S2-C5-C10 | 124.7 |
| C6-C5-C10 | 116.8 |
| C5-C6-C7 | 119.0 |
| C6-C7-C8 | 118.6 |
| C7-C8-N9 | 123.2 |
| C8-N9-C10 | 116.9 |
| N9-C10-N11 | 113.4 |

**NN[C@H](N)NCc1c[nH]cn1**

| bond | length (Å) |
| --- | --- |
| N1-N2 | 1.430 |
| N2-C3 | 1.454 |
| C3-N4 | 1.441 |
| C3-N5 | 1.459 |
| N5-C6 | 1.462 |
| C6-C7 | 1.497 |
| C7:C8 | 1.368 |
| C8:N9 | 1.374 |
| N9:C10 | 1.357 |
| C10:N11 | 1.312 |
| N11:C7 | 1.381 |

| angle | value (degrees) |
| --- | --- |
| N1-N2-C3 | 109.6 |
| N2-C3-N4 | 113.1 |
| N2-C3-N5 | 112.6 |
| N4-C3-N5 | 106.2 |
| C3-N5-C6 | 115.0 |
| N5-C6-C7 | 113.7 |
| C6-C7-C8 | 128.3 |
| C6-C7-N11 | 122.0 |
| C8-C7-N11 | 109.7 |
| C7-C8-N9 | 105.7 |
| C8-N9-C10 | 107.3 |
| N9-C10-N11 | 111.5 |
| C10-N11-C7 | 105.8 |